## Geometry, computed (gas phase, Å, at the energy minimum)

### C=C[C@@H](COC)OC/C=C\C(C)(C)C, C12H22O2

36
C=C[C@@H](COC)OC/C=C\C(C)(C)C
C -1.122 -0.857 -2.017
C -0.059 -1.518 -1.561
C 0.161 -1.817 -0.107
C 0.095 -3.301 0.183
O 0.974 -3.994 -0.669
C 0.980 -5.372 -0.383
O 1.433 -1.367 0.332
C 1.552 0.051 0.342
C 0.726 0.640 1.449
C -0.065 1.718 1.500
C -0.449 2.782 0.500
C 0.192 2.660 -0.877
C -0.057 4.136 1.105
C -1.974 2.739 0.344
H -1.883 -0.490 -1.338
H -1.267 -0.672 -3.071
H 0.703 -1.886 -2.236
H -0.631 -1.334 0.481
H 0.370 -3.466 1.232
H -0.934 -3.650 0.032
H 1.303 -5.559 0.646
H -0.015 -5.809 -0.522
H 1.677 -5.844 -1.069
H 1.307 0.456 -0.636
H 2.609 0.237 0.534
H 0.811 0.065 2.366
H -0.534 1.893 2.466
H 1.280 2.683 -0.815
H -0.124 3.504 -1.492
H -0.112 1.746 -1.386
H -0.508 4.271 2.088
H 1.025 4.212 1.213
H -0.396 4.948 0.460
H -2.469 2.851 1.309
H -2.310 3.548 -0.307
H -2.291 1.792 -0.094

Rotational constants (GHz): 1.497, 0.288, 0.268

### C#CCC[C@@H](OC(C)=O)c1ccncc1, C12H13NO2

28
C#CCC[C@@H](OC(C)=O)c1ccncc1
C 3.950 0.151 -1.141
C 2.986 0.861 -1.284
C 1.787 1.681 -1.445
C 0.510 0.840 -1.499
C 0.293 0.011 -0.246
O 0.199 0.945 0.846
C 0.406 0.416 2.075
C 0.253 1.461 3.137
O 0.667 -0.742 2.260
C -0.958 -0.819 -0.343
C -0.895 -2.169 -0.659
C -2.078 -2.886 -0.790
N -3.291 -2.354 -0.626
C -3.340 -1.056 -0.317
C -2.216 -0.253 -0.168
H 4.810 -0.460 -1.018
H 1.722 2.388 -0.619
H 1.872 2.264 -2.362
H 0.552 0.155 -2.347
H -0.350 1.495 -1.646
H 1.149 -0.639 -0.068
H 0.842 2.340 2.887
H 0.564 1.053 4.091
H -0.791 1.765 3.190
H 0.059 -2.663 -0.786
H -2.051 -3.941 -1.030
H -4.329 -0.637 -0.182
H -2.323 0.792 0.090

Rotational constants (GHz): 0.815, 0.424, 0.343